# Reaction enthalpies from bond strengths (calculated, gas phase, 298.15 K, bond dissociation enthalpies in kcal/mol, ±0.5 kcal/mol)

O=C(NCCl)NCCl + methane, C → CC(=O)NCCl + NCCl
Broken: C-N in O=C(NCCl)NCCl 96.1, C-H in methane, C 104.7
Formed: C-C in CC(=O)NCCl 88.5, N-H in NCCl 103.9
ΔH = 200.8 - 192.4 = 8.4 kcal/mol

O=[N+]([O-])CC=NC[N+](=O)[O-] + water, O → O=[N+]([O-])CC=NO + nitromethane, C[N+](=O)[O-]
Broken: N-C in O=[N+]([O-])CC=NC[N+](=O)[O-] 74.6, O-H in water, O 118.6
Formed: N-O in O=[N+]([O-])CC=NO 63.6, C-H in nitromethane, C[N+](=O)[O-] 101.0
ΔH = 193.2 - 164.6 = 28.6 kcal/mol

C#CCC(O)OC + hydrogen sulfide, S → C#CCC(O)S + methanol, CO
Broken: C-O in C#CCC(O)OC 90.8, S-H in hydrogen sulfide, S 90.9
Formed: C-S in C#CCC(O)S 72.1, O-H in methanol, CO 104.7
ΔH = 181.7 - 176.8 = 4.9 kcal/mol

CC(O)CC#N + chloromethane, CCl → CCC(O)CC#N + hydrogen chloride, Cl
Broken: C-H in CC(O)CC#N 103.2, C-Cl in chloromethane, CCl 83.6
Formed: C-C in CCC(O)CC#N 91.2, H-Cl in hydrogen chloride, Cl 103.0
ΔH = 186.8 - 194.2 = -7.4 kcal/mol

NCC(=O)CCO + water, O → NC(O)C(=O)CCO + hydrogen, [H][H]
Broken: C-H in NCC(=O)CCO 75.8, O-H in water, O 118.6
Formed: C-O in NC(O)C(=O)CCO 77.2, H-H in hydrogen, [H][H] 104.1
ΔH = 194.4 - 181.3 = 13.1 kcal/mol